Distorted molecules: calculated positions (bohr) and forces (hartree/bohr, ±0.00018); atoms in the order of the SMILES, hydrogens last

**C[Si](C)(C)/C(O)=C\C(=O)CS**

Energy above the relaxed shape: 0.2314 hartree

atom	x (bohr)	y (bohr)	z (bohr)	Fx (hartree/bohr)	Fy (hartree/bohr)	Fz (hartree/bohr)
C1	2.033	-2.133	-3.317	0.0174	-0.0229	0.0091
Si2	1.801	-1.496	0.106	-0.1038	-0.1285	-0.0264
C3	3.771	0.522	1.424	0.0760	0.1031	-0.0384
C4	2.138	-4.863	1.766	0.0249	-0.0194	-0.3787
C5	-1.722	-1.341	1.140	-0.0617	0.0833	0.0210
O6	-2.959	-3.060	2.789	0.0757	-0.0111	-0.0502
C7	-3.193	1.023	0.741	0.0600	-0.1548	0.0397
C8	-2.235	2.604	-0.979	-0.0719	0.1395	-0.0374
O9	-0.236	2.933	-1.900	0.0862	-0.0248	-0.0258
C10	-4.040	5.239	-1.543	-0.0950	-0.1588	0.0798
S11	-4.382	6.732	1.326	0.0118	0.0285	0.0156
H12	1.738	-0.466	-4.335	-0.0065	0.0238	-0.0187
H13	3.934	-2.824	-3.772	0.0004	0.0031	0.0029
H14	0.803	-3.632	-3.984	-0.0069	0.0011	0.0029
H15	5.715	-0.081	1.012	-0.0027	0.0061	-0.0014
H16	3.657	0.810	3.271	-0.0068	0.0029	0.0851
H17	3.427	2.544	0.671	0.0110	-0.0337	0.0032
H18	1.127	-6.613	0.740	0.0210	0.0408	0.0323
H19	4.452	-5.137	1.055	-0.0598	-0.0003	0.0144
H20	2.406	-4.816	3.352	0.0346	-0.0031	0.3213
H21	-1.615	-4.464	2.624	-0.0393	0.0231	0.0156
H22	-5.040	0.728	1.221	-0.0480	0.0133	0.0138
H23	-6.175	4.299	-1.878	0.0508	0.0271	0.0053
H24	-3.590	6.031	-3.117	0.0377	0.0600	-0.0927
H25	-1.938	7.468	1.367	-0.0052	0.0015	0.0078

**CO/C(CCO)=N\CF**

Energy above the relaxed shape: 0.0151 hartree

atom	x (bohr)	y (bohr)	z (bohr)	Fx (hartree/bohr)	Fy (hartree/bohr)	Fz (hartree/bohr)
C1	2.177	2.588	-3.223	0.0296	-0.0419	-0.0491
O2	0.092	0.944	-2.812	0.0097	0.0059	0.0172
C3	-0.236	0.100	-0.385	-0.0576	-0.0239	-0.0366
C4	1.507	0.728	1.597	0.0457	0.0166	0.0274
C5	0.797	-0.343	4.173	-0.0306	0.0493	0.0196
O6	0.685	-2.910	4.274	0.0076	-0.0261	-0.0008
N7	-2.207	-1.272	0.017	0.0255	0.0006	0.0084
C8	-3.813	-1.984	-2.042	0.0053	0.0333	0.0030
F9	-5.632	-3.519	-1.144	-0.0144	-0.0122	0.0071
H10	2.172	2.861	-5.325	-0.0005	0.0041	0.0216
H11	4.029	1.598	-2.820	-0.0207	0.0115	0.0003
H12	2.093	4.315	-2.264	-0.0061	0.0243	0.0150
H13	3.426	-0.027	1.205	-0.0096	0.0028	-0.0055
H14	1.794	2.814	1.741	-0.0051	-0.0136	0.0001
H15	2.189	0.337	5.595	-0.0102	-0.0051	-0.0099
H16	-1.167	0.476	4.669	0.0293	-0.0069	-0.0030
H17	-0.603	-3.337	3.075	-0.0063	-0.0065	-0.0036
H18	-2.807	-2.984	-3.493	0.0066	-0.0033	-0.0086
H19	-4.712	-0.255	-2.789	0.0018	-0.0089	-0.0025